Calculated bonds broken and formed (isolated molecules, 298.15 K, bond dissociation enthalpies in kJ/mol, from a machine-learned potential, ±2 kJ/mol)

[N-]=[N+]=NC=CC(F)(F)F + S (hydrogen sulfide) -> [N-]=[N+]=NC=CS + FC(F)F (fluoroform); broken C-C in [N-]=[N+]=NC=CC(F)(F)F 462, S-H in S (hydrogen sulfide) 380; formed C-S in [N-]=[N+]=NC=CS 373, C-H in FC(F)F (fluoroform) 446; ΔH 842 - 819 = 23 kJ/mol

[N-]=[N+]=NC=CC(F)F + [H][H] (hydrogen) -> [N-]=[N+]=NC=CCF + F (hydrogen fluoride); broken C-F in [N-]=[N+]=NC=CC(F)F 427, H-H in [H][H] (hydrogen) 435; formed C-H in [N-]=[N+]=NC=CCF 341, F-H in F (hydrogen fluoride) 570; ΔH 862 - 911 = -49 kJ/mol